**Cube of single atoms of Be and O, Be8O11, calculated**

Start (Å):
O -0.01 0.06 -0.05
Be 1.61 -0.07 -0.05
O 3.37 0.02 0.06
O 3.42 1.55 -0.01
Be 3.35 3.03 0.07
O 2.21 3.44 -0.01
Be 0.53 3.48 -0.07
Be -0.01 2.27 -0.02
O -0.03 0.01 2.45
Be 2.33 0.05 3.37
Be 3.42 0.42 3.37
O 3.37 2.19 3.27
O 3.10 3.51 3.41
Be 1.45 3.36 3.38
O 0.02 3.25 3.48
O -0.08 1.65 3.52
Be 3.31 -0.04 1.63
O 3.45 3.46 1.83
O -0.03 3.38 1.69

Relaxed: Be8O11
Energy released: 5243 kJ/mol, ±2%

**Star of single atoms of Cl and Na, Na10Cl10**

Start (Å):
Na (-0.67, 6.02, -0.00); Cl (-1.61, 3.85, -0.02); Na (-2.27, 1.54, -0.01); Na (-2.99, -0.77, 0.01); Cl (-3.76, -3.15, -0.00); Cl (-4.43, -5.28, -0.00); Cl (-2.15, -4.75, -0.06); Cl (-0.35, -3.37, -0.00); Cl (1.75, -1.97, 0.07); Cl (3.69, -0.48, -0.05); Na (5.63, 0.99, -0.02); Na (7.70, 2.41, 0.00); Na (3.67, 2.67, -0.07); Cl (1.29, 2.55, -0.09); Na (-3.50, 2.68, -0.02); Na (-6.19, 2.66, -0.02); Cl (-5.64, 0.94, -0.11); Na (2.29, -4.83, 0.07); Na (4.15, -6.29, 0.02); Cl (3.90, -3.12, -0.04)

Relaxed: Na10Cl10
Energy released: 30.2 eV, ±2%

**Stick-man of single atoms of B and N, B11N9**

Start (Å):
B 1.63 0.08 -0.07
B 0.90 1.41 0.08
B -0.91 1.41 -0.08
B -1.61 -0.03 -0.01
B -0.76 -1.31 0.00
B 0.76 -1.45 0.01
N -0.09 -3.29 -0.08
N 0.10 -5.17 -0.10
N 0.02 -6.73 -0.01
B -3.89 -1.91 -0.04
B -2.16 -2.58 0.02
B 0.99 -2.66 0.04
B 2.39 -1.69 -0.02
B 3.96 -0.68 -0.02
N -2.88 -11.07 0.05
N -2.06 -9.82 -0.04
N -1.20 -8.50 -0.01
N 1.16 -8.50 -0.03
N 1.90 -9.83 -0.01
N 2.69 -11.17 -0.03

Relaxed: B11N, N6 and N2
Energy released: 39.2 eV, ±2%

Relaxed positions (Å):
B 1.00 0.91 -0.24
B -0.52 1.30 -0.03
B -2.07 1.52 0.19
B -3.21 0.51 -0.12
B -1.65 -0.12 -0.20
B -0.02 -0.44 0.14
N -1.46 -3.36 -0.06
N 0.91 -5.88 0.39
N 1.13 -6.96 0.37
B -3.09 -1.01 -0.30
B -2.37 -2.41 -0.18
B -0.24 -2.85 0.06
B 0.96 -1.82 0.20
B 1.67 -0.47 0.05
N -0.45 -12.08 -0.49
N 0.37 -11.30 -0.52
N 1.22 -10.41 -0.69
N 3.84 -8.83 0.25
N 2.94 -9.52 0.30
N 1.98 -10.28 0.53

Heated to 2200 K, 1.5 ps at each temperature: B11N and 4 N2 (nitrogen)